Geometry, computed (gas phase, Å, at the energy minimum)

**CS(=O)(=O)[C@H]1CCN(F)C(=O)C1, C6H10FNO3S**

22
CS(=O)(=O)[C@H]1CCN(F)C(=O)C1
C 2.5077 0.7131 -1.4932
S 1.7196 -0.7064 -0.7997
O 1.5541 -1.6747 -1.8443
O 2.4083 -1.0587 0.4082
C 0.0839 -0.1332 -0.3524
C -0.7098 -1.3295 0.1597
C -2.1156 -0.8847 0.5195
N -2.0426 0.2074 1.4848
F -3.3471 0.5968 1.7759
C -1.2539 1.3270 1.2074
O -1.6001 2.4573 1.4307
C 0.1324 0.9562 0.7118
H 3.4721 0.3596 -1.8512
H 2.6471 1.4689 -0.7264
H 1.9138 1.0837 -2.3242
H -0.3577 0.2389 -1.2804
H -0.2117 -1.7421 1.0378
H -0.7630 -2.1076 -0.5991
H -2.6662 -0.5590 -0.3673
H -2.6650 -1.6940 0.9930
H 0.5741 1.8811 0.3495
H 0.7197 0.5997 1.5601

Rotational constants (GHz): 1.826, 0.480, 0.420

**CS(=O)(=O)[C@H]1CCN(N)C(=O)C1, C6H12N2O3S**

24
CS(=O)(=O)[C@H]1CCN(N)C(=O)C1
C -3.0512 1.2896 -0.2429
S -2.2186 -0.1461 -0.8464
O -2.9682 -1.2970 -0.4325
O -1.9257 0.0589 -2.2363
C -0.6700 -0.1731 0.0474
C 0.0947 -1.4224 -0.3673
C 1.3549 -1.5288 0.4662
N 2.1184 -0.2901 0.4420
N 3.3753 -0.3938 1.0806
C 1.5875 0.9549 0.3116
O 2.2270 1.9587 0.5887
C 0.1764 1.0576 -0.2340
H -3.1610 1.2157 0.8356
H -4.0280 1.2767 -0.7210
H -2.5033 2.1809 -0.5332
H -0.9467 -0.2373 1.1029
H 0.3438 -1.3487 -1.4270
H -0.5124 -2.3141 -0.2219
H 1.1167 -1.7831 1.5027
H 1.9968 -2.3173 0.0776
H 3.5031 0.4863 1.5738
H 4.0830 -0.3942 0.3533
H -0.2443 1.9649 0.1939
H 0.2518 1.2017 -1.3139

Rotational constants (GHz): 1.814, 0.490, 0.426